## Deprotonation enthalpies, calculated (gas phase, 298.15 K, machine-learned potential, ±0.5 kcal/mol)

### Nc1cnc(C2CC2)cn1

{"ion_formed": "[NH-]c1cnc(C2CC2)cn1", "atom": "N", "deprotonation_enthalpy_kcal_per_mol": 356.6}

### C#CN1CC(Br)CC1=O

{"ion_formed": "[C-]#CN1CC(Br)CC1=O", "atom": "C", "deprotonation_enthalpy_kcal_per_mol": 367.2}